# Computed bonds broken and formed (isolated molecules, 298.15 K, bond dissociation enthalpies in kJ/mol, from a machine-learned potential, ±1.8 kJ/mol)

NCOCS + hydrogen fluoride, F -> FCOCS + ammonia, N; broken C-N in NCOCS 371.3, F-H in hydrogen fluoride, F 570.3; formed C-F in FCOCS 486.7, N-H in ammonia, N 448.6; ΔH 941.6 - 935.3 = 6.3 kJ/mol